## Bond dissociation enthalpy by substituent, computed (isolated molecules, 298.15 K, ±2 kJ/mol)

substituent	molecule	product	bond dissociation enthalpy (kJ/mol)
carbamoyl	C=C(C)CC(O)C(N)=O	C=C(C)C[C](O)C(N)=O + [H]	347
trimethylsilyl	C=C(C)CC(O)[Si](C)(C)C	C=C(C)C[C](O)[Si](C)(C)C + [H]	369
methyl	C=C(C)CC(C)O	C=C(C)C[C](C)O + [H]	391
H	C=C(C)CCO	C=C(C)C[CH]O + [H]	395
hydroxymethyl	C=C(C)CC(O)CO	C=C(C)C[C](O)CO + [H]	395
chloro	C=C(C)CC(O)Cl	C=C(C)C[C](O)Cl + [H]	397

substituent	molecule	product	bond dissociation enthalpy (kJ/mol)
carbamoyl	NC(=O)c1ccccc1C(N)=O	NC(=O)c1[c]cccc1C(N)=O + [H]	469
vinyl	C=Cc1ccccc1C(N)=O	C=Cc1[c]cccc1C(N)=O + [H]	470
formyl	NC(=O)c1ccccc1C=O	NC(=O)c1ccc[c]c1C=O + [H]	471
trifluoromethyl	NC(=O)c1ccccc1C(F)(F)F	NC(=O)c1ccc[c]c1C(F)(F)F + [H]	472
phenyl	NC(=O)c1ccccc1-c1ccccc1	NC(=O)c1ccc[c]c1-c1ccccc1 + [H]	473
methylthio	CSc1ccccc1C(N)=O	CSc1[c]cccc1C(N)=O + [H]	473
bromo	NC(=O)c1ccccc1Br	NC(=O)c1ccc[c]c1Br + [H]	476
chloro	NC(=O)c1ccccc1Cl	NC(=O)c1ccc[c]c1Cl + [H]	478
acetoxy	CC(=O)Oc1ccccc1C(N)=O	CC(=O)Oc1[c]cccc1C(N)=O + [H]	479
methylsulfonyl	CS(=O)(=O)c1ccccc1C(N)=O	CS(=O)(=O)c1[c]cccc1C(N)=O + [H]	481
nitro	NC(=O)c1ccccc1[N+](=O)[O-]	NC(=O)c1ccc[c]c1[N+](=O)[O-] + [H]	481
fluoro	NC(=O)c1ccccc1F	NC(=O)c1ccc[c]c1F + [H]	482

substituent	molecule	product	bond dissociation enthalpy (kJ/mol)
carbamoyl	NC(=O)c1cscc1C(=O)O	NC(=O)c1[c]scc1C(=O)O + [H]	490
dimethylamino	CN(C)c1cscc1C(=O)O	CN(C)c1[c]scc1C(=O)O + [H]	493
vinyl	C=Cc1cscc1C(=O)O	C=Cc1[c]scc1C(=O)O + [H]	494
formyl	O=Cc1cscc1C(=O)O	O=Cc1[c]scc1C(=O)O + [H]	494
methoxycarbonyl	COC(=O)c1cscc1C(=O)O	COC(=O)c1[c]scc1C(=O)O + [H]	495
methoxy	COc1cscc1C(=O)O	COc1[c]scc1C(=O)O + [H]	497
methylthio	CSc1cscc1C(=O)O	CSc1[c]scc1C(=O)O + [H]	497
ethynyl	C#Cc1cscc1C(=O)O	C#Cc1[c]scc1C(=O)O + [H]	499
cyano	N#Cc1cscc1C(=O)O	N#Cc1[c]scc1C(=O)O + [H]	500
trifluoromethyl	O=C(O)c1cscc1C(F)(F)F	O=C(O)c1cs[c]c1C(F)(F)F + [H]	501
bromo	O=C(O)c1cscc1Br	O=C(O)c1cs[c]c1Br + [H]	501
methylsulfonyl	CS(=O)(=O)c1cscc1C(=O)O	CS(=O)(=O)c1[c]scc1C(=O)O + [H]	504